# Conformers of NC(=O)[C@H]1CCC[C@@H](ON=O)C1, computed (isolated molecules, atoms numbered as in the SMILES, hydrogens last, ±0.004 eV)

conformer: shape | relative energy (eV)
1: H13-N1-C2-O3 -179°; N1-C2-C4-C5 121°; C7-C8-O9-N10 -147°; C8-O9-N10-O11 -178°; C2 on C4 equatorial; O9 on C8 equatorial | 0.000
2: H13-N1-C2-O3 -2°; N1-C2-C4-C5 118°; C7-C8-O9-N10 -98°; C8-O9-N10-O11 178°; C2 on C4 equatorial; O9 on C8 equatorial | 0.002
3: H13-N1-C2-O3 3°; N1-C2-C4-C5 -65°; C7-C8-O9-N10 -148°; C8-O9-N10-O11 -178°; C2 on C4 equatorial; O9 on C8 equatorial | 0.064